## Calculated enthalpies of isomers (gas phase, 298.15 K)

### C9H17NO2 (±0.9 kJ/mol)

isomer: relative enthalpy (kJ/mol)
COC(=O)[C@@H]1CCC[C@@H](CN)C1: 1.9
COC(=O)[C@@H]1CCC[C@H](CN)C1: 0.0

### C5H5N3O3 (±2 kJ/mol)

COc1ncc([N+](=O)[O-])cn1: 157.5
NC(=O)c1ccc([N+](=O)[O-])[nH]1: 61.7
N#C/C=N\OC(=O)CC(N)=O: 0.0